Reaction energies, computed (gas phase, 298.15 K, machine-learned potential, ±0.5 kcal/mol):

{"reaction": "O=C1NC(=O)C(O)N1 -> O=C1NC(=O)C(=O)N1 + hydrogen, [H][H]", "type": "loss of hydrogen from the alcohol", "heat_of_reaction_kcal_per_mol": 10.6, "delta_g_kcal_per_mol": 2.8, "log10_k": -2.1}
{"reaction": "C#CC(C)CCl + water, O -> C#CC(C)CO + hydrogen chloride, Cl", "type": "exchange of chlorine for hydroxyl", "heat_of_reaction_kcal_per_mol": 4.8, "delta_g_kcal_per_mol": 5.4, "log10_k": -4.0}